**Heats of reaction, computed (gas phase, 298.15 K, ±0.5 kcal/mol)**

reaction                                                                      type                                              reaction enthalpy (kcal/mol)  ΔG (kcal/mol)
CCCC=NC + chlorine (ClCl) = CCC(Cl)C=NC + hydrogen chloride (Cl)              chlorination of a saturated carbon                -30.5                         -29.8
CCCC=NC + chlorine (ClCl) = CN=CCCCCl + hydrogen chloride (Cl)                chlorination of a saturated carbon                -30.0                         -28.9
CCCC=NC + hydrogen ([H][H]) = CCCCNC                                          hydrogenation of the C=N bond                     -19.2                         -10.4
CCCC=NC + methane (C) = C=NC + butane (CCCC)                                  exchange of groups with methane                   7.9                           6.9
CN=C(Br)CC1CC1 + methane (C) = methylcyclopropane (CC1CC1) + CN=C(C)Br        exchange of groups with methane                   2.8                           0.7
CN=C(Br)CC1CC1 + methane (C) = ethylcyclopropane (CCC1CC1) + CN=CBr           exchange of groups with methane                   9.3                           7.3
CN=C(Br)CC1CC1 + hydrogen ([H][H]) = CNC(Br)CC1CC1                            hydrogenation of the C=N bond                     -22.3                         -12.5
CN=C(Br)CC1CC1 + hydrogen ([H][H]) = CN=C(Br)CC(C)C                           opening of the three-membered ring with hydrogen  -38.4                         -30.2
CN=C(C#N)CC1CC1 + methane (C) = acetonitrile (CC#N) + CN=CCC1CC1              exchange of groups with methane                   2.1                           0.7
CN=C(C#N)CC1CC1 + hydrogen ([H][H]) = CCCCC(C#N)=NC                           opening of the three-membered ring with hydrogen  -36.3                         -28.7
CN=C(C#N)CC1CC1 + methane (C) = methylcyclopropane (CC1CC1) + CN=C(C)C#N      exchange of groups with methane                   2.9                           0.7
CN=C(C#N)CC1CC1 + hydrogen ([H][H]) = CN=C(C#N)CC(C)C                         opening of the three-membered ring with hydrogen  -38.1                         -30.3
CN=C(C)Br + hydrogen ([H][H]) = CNC(C)Br                                      hydrogenation of the C=N bond                     -21.5                         -12.0
CN=C(C)Br + hydrogen chloride (Cl) = CN=C(C)Cl + hydrogen bromide (Br)        exchange of bromine for chlorine                  1.6                           1.6
CN=C(C)Br + chlorine (ClCl) = CN=C(Br)CCl + hydrogen chloride (Cl)            chlorination of a saturated carbon                -23.8                         -23.4
CN=C(C)Br + chlorine (ClCl) = CC(Br)=NCCl + hydrogen chloride (Cl)            chlorination of a saturated carbon                -26.7                         -25.5
CN=C(C)C(=O)OC + water (O) = CN=C(C)C(=O)O + methanol (CO)                    hydrolysis of the C(=O)-O bond                    0.3                           -0.6
CN=C(C)C(=O)OC + methane (C) = CC=NC + methyl acetate (COC(C)=O)              exchange of groups with methane                   -0.5                          -2.6
CN=C(C)C(=O)OC + chlorine (ClCl) = CN=C(C)C(=O)OCCl + hydrogen chloride (Cl)  chlorination of a saturated carbon                -27.3                         -26.2
CN=C(C)C(=O)OC + methane (C) = ethane (CC) + CN=CC(=O)OC                      exchange of groups with methane                   5.7                           5.4